**Vibrations, computed (isolated molecules, harmonic)**

N#CCN(O)[C@@H]1OC[C@H](NO)[C@@H]1/N=N/c1cnno1, C8H11N7O4:

Harmonic vibrations (cm^-1): 18, 26, 42, 53, 58, 70, 96, 114, 149, 170, 183, 232, 264, 280, 311, 331, 351, 366, 376, 387, 428, 449, 470, 505, 549, 618, 658, 671, 682, 709, 731, 762, 841, 848, 859, 899, 909, 937, 945, 965, 974, 981, 1039, 1047, 1062, 1079, 1100, 1107, 1133, 1165, 1176, 1198, 1254, 1259, 1265, 1311, 1318, 1324, 1348, 1359, 1364, 1375, 1384, 1397, 1402, 1416, 1439, 1458, 1511, 1530, 1557, 1610, 2294, 3062, 3070, 3076, 3103, 3104, 3124, 3160, 3306, 3463, 3732, 3837
Zero-point energy: 139.5 kcal/mol
Entropy at 298.15 K (vibrations below 60 cm^-1 counted as 60): 574.4 J/(mol K)
Rotational constants (GHz): 0.561, 0.235, 0.190

N#CCN(O/C=N/c1ccc(Br)c2cnoc12)c1cnco1, C13H8BrN5O3:

Harmonic vibrations (cm^-1): 9, 20, 38, 47, 53, 56, 118, 132, 147, 156, 168, 208, 210, 224, 263, 272, 347, 362, 365, 386, 419, 474, 502, 544, 572, 578, 602, 629, 640, 644, 651, 698, 721, 768, 820, 827, 846, 849, 867, 886, 896, 922, 930, 931, 950, 963, 976, 979, 1051, 1085, 1098, 1113, 1118, 1146, 1190, 1205, 1248, 1256, 1260, 1274, 1312, 1331, 1353, 1358, 1394, 1400, 1420, 1474, 1501, 1557, 1567, 1630, 1646, 1656, 1701, 2296, 3100, 3156, 3176, 3201, 3218, 3256, 3292, 3305
Zero-point energy: 127.2 kcal/mol
Entropy at 298.15 K (vibrations below 60 cm^-1 counted as 60): 597.8 J/(mol K)
Rotational constants (GHz): 0.637, 0.078, 0.076

N#CCN(c1cnccc1OC(F)(F)F)c1cncnc1[N+](=O)[O-], C12H7F3N6O3:

Harmonic vibrations (cm^-1): 16, 34, 40, 53, 56, 65, 74, 87, 112, 132, 159, 163, 182, 212, 272, 286, 292, 321, 357, 369, 386, 399, 431, 452, 462, 499, 534, 549, 606, 614, 629, 636, 641, 664, 686, 722, 742, 763, 778, 822, 830, 838, 855, 891, 905, 925, 950, 956, 984, 1006, 1034, 1072, 1114, 1158, 1168, 1206, 1223, 1227, 1236, 1238, 1258, 1275, 1292, 1312, 1324, 1352, 1372, 1386, 1412, 1436, 1458, 1474, 1480, 1544, 1586, 1613, 1621, 1635, 1643, 2288, 3090, 3144, 3179, 3189, 3192, 3214, 3245
Zero-point energy: 126.0 kcal/mol
Entropy at 298.15 K (vibrations below 60 cm^-1 counted as 60): 619.5 J/(mol K)
Rotational constants (GHz): 0.293, 0.262, 0.182